Reaction energies (calculated, isolated molecules, 298.15 K, machine-learned potential, ±0.6 kcal/mol):

{"reaction": "CC(C)(Br)C1NC(=O)C1N → C=C(C)C1NC(=O)C1N + hydrogen bromide, Br", "reaction_enthalpy_kcal_per_mol": 18.9}
{"reaction": "CC(CBr)C1NC(=O)C1N → C=C(C)C1NC(=O)C1N + hydrogen bromide, Br", "reaction_enthalpy_kcal_per_mol": 14.6}
{"reaction": "CC(CO)C1NC(=O)C1N → C=C(C)C1NC(=O)C1N + water, O", "reaction_enthalpy_kcal_per_mol": 8.3}
{"reaction": "CC(C)(O)C1NC(=O)C1N → C=C(C)C1NC(=O)C1N + water, O", "reaction_enthalpy_kcal_per_mol": 12.8}
{"reaction": "N#CC1NC(=O)C1C(Br)CBr → C=CC1C(=O)NC1C#N + bromine, BrBr", "reaction_enthalpy_kcal_per_mol": 29.4}
{"reaction": "CC(Cl)C1C(=O)NC1C#N → C=CC1C(=O)NC1C#N + hydrogen chloride, Cl", "reaction_enthalpy_kcal_per_mol": 18.1}
{"reaction": "ethylene, C=C + CC1C(=O)NC1C#N → C=CC1C(=O)NC1C#N + methane, C", "reaction_enthalpy_kcal_per_mol": -3.7}
{"reaction": "N#CC1NC(=O)C1CCCl → C=CC1C(=O)NC1C#N + hydrogen chloride, Cl", "reaction_enthalpy_kcal_per_mol": 16.0}
{"reaction": "C=CC1NC(=O)C1Cl + hydrogen chloride, Cl → C=CC1CC(=O)N1 + chlorine, ClCl", "reaction_enthalpy_kcal_per_mol": 26.3}
{"reaction": "CC(Br)C1CC(=O)N1 → C=CC1CC(=O)N1 + hydrogen bromide, Br", "reaction_enthalpy_kcal_per_mol": 20.2}
{"reaction": "C=CC1(Cl)CC(=O)N1 + hydrogen chloride, Cl → C=CC1CC(=O)N1 + chlorine, ClCl", "reaction_enthalpy_kcal_per_mol": 31.1}
{"reaction": "O=C1CC(CCCl)N1 → C=CC1CC(=O)N1 + hydrogen chloride, Cl", "reaction_enthalpy_kcal_per_mol": 15.0}
{"reaction": "propene, C=CC + CC1CC(=O)N1 → C=CCC1CC(=O)N1 + methane, C", "reaction_enthalpy_kcal_per_mol": -2.9}
{"reaction": "CCCC1CC(=O)N1 → C=CCC1CC(=O)N1 + hydrogen, [H][H]", "reaction_enthalpy_kcal_per_mol": 29.9}
{"reaction": "O=C1CC(CC2CC=CCC2)N1 → C=CCC1CC(=O)N1 + 1,3-butadiene, C=CC=C", "reaction_enthalpy_kcal_per_mol": 39.1}
{"reaction": "O=C1CC(CC(Br)CBr)N1 → C=CCC1CC(=O)N1 + bromine, BrBr", "reaction_enthalpy_kcal_per_mol": 28.8}
{"reaction": "ethylene, C=C + CCC1NC(=O)C1N → C=CCC1NC(=O)C1N + methane, C", "reaction_enthalpy_kcal_per_mol": -5.3}
{"reaction": "NC1C(=O)NC1CCCO → C=CCC1NC(=O)C1N + water, O", "reaction_enthalpy_kcal_per_mol": 10.0}
{"reaction": "CC(Cl)CC1NC(=O)C1N → C=CCC1NC(=O)C1N + hydrogen chloride, Cl", "reaction_enthalpy_kcal_per_mol": 17.7}
{"reaction": "C=CCC1NC(=O)C1(N)Cl + hydrogen chloride, Cl → C=CCC1NC(=O)C1N + chlorine, ClCl", "reaction_enthalpy_kcal_per_mol": 32.5}
{"reaction": "CC#CC1NC(=O)C1Cl + hydrogen chloride, Cl → CC#CC1CC(=O)N1 + chlorine, ClCl", "reaction_enthalpy_kcal_per_mol": 26.2}
{"reaction": "CC=CC1CC(=O)N1 → CC#CC1CC(=O)N1 + hydrogen, [H][H]", "reaction_enthalpy_kcal_per_mol": 41.1}
{"reaction": "propyne, C#CC + CC1CC(=O)N1 → CC#CC1CC(=O)N1 + methane, C", "reaction_enthalpy_kcal_per_mol": -3.3}
{"reaction": "CC#CC1(Cl)CC(=O)N1 + hydrogen chloride, Cl → CC#CC1CC(=O)N1 + chlorine, ClCl", "reaction_enthalpy_kcal_per_mol": 29.3}